Calculated reaction enthalpies from bond strengths (gas phase, 298.15 K, bond dissociation enthalpies in kJ/mol, ±1.8 kJ/mol)

C=C(C)S(C)=O + C -> CS(C)=O + C=CC
Broken: S-C in C=C(C)S(C)=O 260.5, C-H in C 438.0
Formed: S-C in CS(C)=O 227.0, C-H in C=CC 450.4
ΔH = 698.5 - 677.4 = 21.1 kJ/mol